Relaxed molecules: calculated positions (bohr); atoms in the order of the SMILES, hydrogens last

O1: at (-0.357, -5.054, 3.176)
C2: at (-0.247, -3.181, 2.034)
C3: at (-0.091, -1.099, 0.690)
Si4: at (1.484, -1.608, -2.422)
C5: at (-1.138, 1.330, 1.764)
C6: at (-0.760, 3.528, 0.020)
O7: at (0.266, 3.367, -2.011)
H8: at (-0.177, -1.099, -4.591)
H9: at (3.901, -0.260, -2.673)
H10: at (2.034, -4.353, -2.387)
H11: at (-0.260, 1.848, 3.564)
H12: at (-3.169, 1.219, 2.143)
H13: at (-1.489, 5.355, 0.701)

SMILES: O=C=C([SiH3])CC=O

---

O1: at (-2.480, 6.501, 0.170)
C2: at (-0.744, 5.192, -0.436)
O3: at (1.047, 5.979, -2.100)
C4: at (2.926, 4.054, -2.436)
C5: at (1.622, 1.591, -1.694)
C6: at (3.327, -0.544, -1.024)
C7: at (3.246, -2.956, -1.945)
C8: at (5.078, -4.577, -0.826)
C9: at (6.518, -3.360, 0.931)
S10: at (5.659, -0.253, 1.235)
C11: at (-0.113, 2.526, 0.443)
C12: at (-2.320, 0.843, 1.000)
C13: at (-4.547, 0.984, -0.401)
C14: at (-6.515, -0.693, 0.064)
C15: at (-6.278, -2.529, 1.931)
C16: at (-4.062, -2.682, 3.333)
C17: at (-2.094, -1.003, 2.865)
H18: at (3.543, 4.103, -4.393)
H19: at (4.528, 4.461, -1.202)
H20: at (0.423, 0.973, -3.257)
H21: at (1.904, -3.546, -3.363)
H22: at (5.315, -6.542, -1.307)
H23: at (8.041, -4.109, 2.053)
H24: at (1.030, 2.748, 2.156)
H25: at (-4.768, 2.435, -1.826)
H26: at (-8.241, -0.553, -1.019)
H27: at (-7.814, -3.822, 2.297)
H28: at (-3.865, -4.097, 4.790)
H29: at (-0.367, -1.126, 3.956)

SMILES: O=C1OC[C@@H](c2cccs2)[C@@H]1c1ccccc1

---

C1: at (1.326, -2.039, -4.416)
C2: at (-0.851, -2.410, -3.195)
C3: at (-2.065, -4.967, -3.053)
C4: at (-2.271, -0.321, -1.845)
C5: at (-1.308, 2.369, -2.272)
C6: at (0.721, 2.783, -0.238)
C7: at (-0.339, 1.449, 2.094)
C8: at (1.571, 0.534, 4.035)
C9: at (2.990, 2.698, 5.289)
C10: at (-1.939, -0.692, 1.017)
O11: at (-2.804, -2.413, 2.240)
H12: at (2.220, -0.209, -4.546)
H13: at (2.260, -3.599, -5.348)
H14: at (-0.903, -6.386, -3.983)
H15: at (-2.373, -5.518, -1.093)
H16: at (-3.915, -4.930, -3.964)
H17: at (-4.277, -0.534, -2.283)
H18: at (-2.858, 3.692, -1.959)
H19: at (-0.616, 2.672, -4.183)
H20: at (2.492, 1.883, -0.792)
H21: at (1.101, 4.778, 0.087)
H22: at (-1.696, 2.711, 3.029)
H23: at (0.577, -0.589, 5.448)
H24: at (2.905, -0.734, 3.097)
H25: at (4.061, 3.788, 3.910)
H26: at (4.314, 1.995, 6.700)
H27: at (1.683, 3.983, 6.230)

SMILES: C=C(C)[C@@H]1CC[C@H](CC)C1=O

---

C1: at (1.047, -3.443, 2.051)
C2: at (3.316, -3.031, 3.057)
C3: at (4.026, -0.670, 4.446)
C4: at (5.989, 0.886, 3.041)
O5: at (5.062, 1.657, 0.608)
C6: at (3.447, 3.613, 0.626)
O7: at (2.929, 4.825, 2.484)
C8: at (2.282, 4.002, -1.945)
C9: at (0.073, 2.217, -2.239)
C10: at (-2.177, 2.664, -0.964)
C11: at (-4.203, 0.991, -1.132)
C12: at (-3.975, -1.172, -2.613)
O13: at (-5.829, -2.927, -2.921)
C14: at (-8.135, -2.481, -1.650)
C15: at (-1.725, -1.642, -3.905)
C16: at (0.272, 0.034, -3.706)
H17: at (-0.448, -2.051, 2.197)
H18: at (0.627, -5.163, 1.036)
H19: at (4.782, -4.449, 2.844)
H20: at (2.359, 0.494, 4.773)
H21: at (4.825, -1.139, 6.291)
H22: at (6.510, 2.556, 4.121)
H23: at (7.666, -0.225, 2.623)
H24: at (3.685, 3.638, -3.401)
H25: at (1.663, 5.960, -2.059)
H26: at (-2.357, 4.335, 0.203)
H27: at (-5.926, 1.400, -0.120)
H28: at (-7.863, -2.427, 0.394)
H29: at (-9.359, -4.051, -2.135)
H30: at (-9.000, -0.716, -2.272)
H31: at (-1.582, -3.331, -5.042)
H32: at (2.020, -0.361, -4.690)

SMILES: C=CCCOC(=O)Cc1ccc(OC)cc1

---

C1: at (-2.342, -4.306, -4.402)
O2: at (0.073, -3.756, -3.442)
C3: at (-0.042, -2.946, -0.906)
C4: at (2.577, -2.155, -0.102)
S5: at (3.683, 0.672, -1.697)
C6: at (3.536, 2.990, 0.804)
C7: at (0.918, 3.924, 1.460)
O8: at (-0.408, 1.985, 2.723)
C9: at (-2.906, 2.718, 3.279)
H10: at (-3.257, -5.813, -3.316)
H11: at (-2.108, -4.924, -6.345)
H12: at (-3.558, -2.633, -4.362)
H13: at (-0.709, -4.501, 0.298)
H14: at (-1.356, -1.361, -0.706)
H15: at (2.617, -1.804, 1.923)
H16: at (3.904, -3.664, -0.545)
H17: at (4.655, 4.578, 0.113)
H18: at (4.466, 2.256, 2.488)
H19: at (1.055, 5.589, 2.692)
H20: at (-0.089, 4.472, -0.264)
H21: at (-2.941, 4.412, 4.464)
H22: at (-3.971, 3.101, 1.549)
H23: at (-3.793, 1.169, 4.293)

SMILES: COCCSCCOC

---

C1: at (-0.782, 0.972, 7.687)
C2: at (-1.162, 0.465, 5.003)
C3: at (-1.520, 0.039, 2.795)
C4: at (-1.887, -0.514, 0.119)
C5: at (-1.752, -3.382, -0.305)
O6: at (-3.279, -4.938, 0.317)
N7: at (0.513, -3.863, -1.513)
C8: at (1.879, -1.734, -2.167)
O9: at (3.952, -1.739, -3.109)
C10: at (0.253, 0.546, -1.545)
S11: at (-1.120, 1.776, -4.431)
C12: at (1.666, 2.948, -5.998)
H13: at (1.071, 1.799, 8.018)
H14: at (-2.208, 2.281, 8.383)
H15: at (-0.917, -0.769, 8.773)
H16: at (-3.743, 0.142, -0.493)
H17: at (1.103, -5.627, -1.920)
H18: at (1.361, 1.999, -0.609)
H19: at (1.016, 3.749, -7.775)
H20: at (2.553, 4.420, -4.872)
H21: at (2.999, 1.432, -6.358)

SMILES: CC#C[C@@H]1C(=O)NC(=O)[C@H]1SC

---

F1: at (3.106, 6.277, 0.554)
C2: at (1.867, 4.718, 2.238)
C3: at (2.242, 1.974, 2.123)
C4: at (1.121, 1.496, -0.433)
C5: at (0.035, -1.037, -0.955)
C6: at (-2.340, -1.615, -1.798)
C7: at (-2.714, -4.252, -2.156)
C8: at (-0.611, -5.629, -1.575)
S9: at (1.819, -3.732, -0.600)
C10: at (-0.267, 3.171, 1.382)
H11: at (1.760, 5.621, 4.067)
H12: at (2.642, 0.637, 3.601)
H13: at (2.033, 2.399, -2.030)
H14: at (-3.761, -0.194, -2.150)
H15: at (-4.457, -5.084, -2.804)
H16: at (-0.363, -7.647, -1.661)
H17: at (-2.108, 2.898, 2.195)

SMILES: F[C@@H]1[C@@H]2[C@@H](c3cccs3)[C@H]12

---

C1: at (5.601, 4.124, 0.558)
C2: at (4.816, 1.435, 0.018)
C3: at (4.234, -0.120, 2.381)
C4: at (1.773, 0.689, 3.605)
N5: at (-0.118, -1.043, 3.480)
O6: at (1.519, 2.729, 4.639)
O7: at (2.587, 1.623, -1.574)
C8: at (1.873, -0.474, -2.789)
O9: at (2.974, -2.469, -2.679)
C10: at (-0.569, -0.068, -4.213)
C11: at (-2.747, -0.760, -2.505)
C12: at (-4.167, 1.105, -1.308)
C13: at (-6.095, 0.469, 0.365)
C14: at (-6.562, -2.061, 0.820)
F15: at (-8.417, -2.696, 2.431)
C16: at (-5.189, -3.965, -0.334)
C17: at (-3.276, -3.294, -2.002)
H18: at (7.310, 4.125, 1.703)
H19: at (4.125, 5.104, 1.599)
H20: at (5.984, 5.115, -1.203)
H21: at (6.260, 0.445, -1.069)
H22: at (4.195, -2.116, 1.896)
H23: at (5.744, 0.195, 3.744)
H24: at (-1.856, -0.471, 3.992)
H25: at (0.012, -2.534, 2.315)
H26: at (-0.531, -1.288, -5.865)
H27: at (-0.714, 1.894, -4.804)
H28: at (-3.758, 3.075, -1.664)
H29: at (-7.213, 1.893, 1.302)
H30: at (-5.629, -5.917, 0.069)
H31: at (-2.167, -4.751, -2.910)

SMILES: C[C@@H](CC(N)=O)OC(=O)Cc1ccc(F)cc1